## Mushroom cut from germanium, Ge23H28, heated, 1.5 ps at each temperature, computed

temperature (K),bonds left from before heating,pieces,outcome
300,100%,1,holds its shape
700,100%,1,holds its shape
1100,100%,1,holds its shape
1600,100%,1,holds its shape
2200,83%,2,loses a piece

Pieces at the end of 2200 K: Ge23H26 and H2 (hydrogen)

Relaxed (Å):
Ge -5.47 0.04 11.27
Ge -3.94 -1.14 9.82
Ge -4.28 1.35 12.89
Ge -2.62 -2.66 11.16
Ge -2.46 0.35 8.62
Ge -2.90 0.01 14.34
Ge -2.84 2.83 11.66
Ge -0.67 -3.44 9.96
Ge -1.56 -1.46 12.97
Ge -1.27 1.59 10.29
Ge -1.40 1.40 15.63
Ge -1.32 4.22 12.90
Ge 0.18 -5.28 11.28
Ge -0.09 -2.84 14.31
Ge -0.12 -0.05 11.65
Ge 0.05 2.76 14.26
Ge -0.09 5.18 11.06
Ge 1.46 -4.09 12.94
Ge 0.97 -1.66 10.20
Ge 1.43 1.33 12.88
Ge 0.50 3.20 9.80
Ge 2.74 -2.59 11.55
Ge 2.45 2.42 10.99
H -6.37 0.96 10.45
H -6.36 -1.00 11.96
H -4.74 -1.96 8.81
H -5.26 2.17 13.73
H -3.48 -3.83 11.64
H -1.49 -0.49 7.78
H -3.25 1.26 7.68
H -3.79 -0.81 15.29
H -3.69 3.72 10.73
H -0.97 -3.80 8.50
H -2.23 2.32 16.53
H -0.55 0.50 16.54
H -2.01 5.26 13.79
H 1.07 -6.23 10.48
H -0.97 -6.07 11.89
H 0.67 -1.90 15.25
H -0.91 -3.81 15.16
H 0.93 3.61 15.18
H 1.17 5.93 11.49
H -1.00 6.13 10.28
H 2.33 -5.00 13.81
H 1.42 -1.06 8.86
H 2.40 0.53 13.75
H 0.73 3.45 8.31
H 3.46 -1.50 12.34
H 3.77 -3.38 10.74
H 3.36 3.59 11.35
H 3.26 1.38 10.21